**Acidities, computed (isolated molecules, 298.15 K, ±2 kJ/mol)**

CN(C)C(CN)CCC=O:

| ion formed | atom | deprotonation enthalpy (kJ/mol) |
| --- | --- | --- |
| CN(C)C(CN)C[CH-]C=O | C | 1496 |
| CN(C)C(C[NH-])CCC=O | N | 1620 |

CN(C)C(CS)CCS(C)(=O)=O:

| ion formed | atom | deprotonation enthalpy (kJ/mol) |
| --- | --- | --- |
| CN(C)C(C[S-])CCS(C)(=O)=O | S | 1422 |
| CN(C)C(CS)C[CH-]S(C)(=O)=O | C | 1512 |
| [CH2-]S(=O)(=O)CCC(CS)N(C)C | C | 1526 |